Geometry, computed (gas phase, Å, at the energy minimum):

**COC(CO)(CC(=O)O)OC, C6H12O5**

23
COC(CO)(CC(=O)O)OC C6H12O5
C 1.3844 -1.4654 -0.7228
O 0.0440 -0.9886 -0.7474
C -0.2427 0.0431 0.1535
C -1.7337 0.3198 -0.0098
O -2.1837 1.2450 0.9572
C 0.6072 1.2968 -0.0717
C 0.6349 1.7041 -1.5194
O -0.3080 2.0874 -2.1591
O 1.8725 1.6018 -2.0523
O 0.0508 -0.3225 1.4905
C -0.5973 -1.5044 1.9452
H 2.0843 -0.7146 -1.0878
H 1.6744 -1.7714 0.2823
H 1.4063 -2.3247 -1.3855
H -2.2684 -0.6308 0.0545
H -1.9150 0.7556 -0.9874
H -1.8061 0.9827 1.8011
H 0.1530 2.1056 0.4977
H 1.6141 1.1243 0.2963
H 1.7898 1.8831 -2.9727
H -1.6635 -1.3430 2.1160
H -0.4747 -2.3211 1.2350
H -0.1225 -1.7627 2.8866

Rotational constants (GHz): 1.552, 0.910, 0.682

**NNc1cccn1C(=O)O[C@@H]1CCCCCN1, C11H18N4O2**

35
NNc1cccn1C(=O)O[C@@H]1CCCCCN1 C11H18N4O2
N 2.9637 1.1702 -4.2760
N 2.6994 0.8467 -2.9293
C 2.0329 -0.3407 -2.7024
C 1.9195 -1.4533 -3.4904
C 1.2027 -2.4414 -2.7343
C 0.8957 -1.9179 -1.5228
N 1.4010 -0.6086 -1.4856
C 1.1988 0.3043 -0.4655
O 1.5457 1.4642 -0.5238
O 0.5788 -0.2602 0.5623
C 0.2629 0.6592 1.6870
C -0.0953 -0.2647 2.8321
C -1.4820 -0.9048 2.7911
C -2.6081 0.1059 3.0152
C -3.0658 0.8482 1.7568
C -1.9568 1.1089 0.7459
N -0.7246 1.6219 1.3511
H 2.1929 0.8561 -4.8604
H 3.7870 0.6577 -4.5630
H 2.3532 1.6286 -2.3983
H 2.3276 -1.5680 -4.4779
H 0.9499 -3.4335 -3.0650
H 0.3694 -2.3137 -0.6768
H 1.1878 1.1888 1.9022
H -0.0146 0.3248 3.7474
H 0.6736 -1.0366 2.8756
H -1.5136 -1.6521 3.5849
H -1.6265 -1.4493 1.8546
H -2.2672 0.8308 3.7562
H -3.4708 -0.3977 3.4531
H -3.5215 1.7947 2.0499
H -3.8396 0.2689 1.2476
H -1.7535 0.1960 0.1784
H -2.3007 1.8485 0.0238
H -0.3017 2.3180 0.7561

Rotational constants (GHz): 1.043, 0.243, 0.225

**CC[C@@H](Br)c1ccc(C(F)(F)F)cc1, C10H10BrF3**

24
CC[C@@H](Br)c1ccc(C(F)(F)F)cc1 C10H10BrF3
C -2.4121 0.1451 -1.7707
C -1.8477 -1.2687 -1.7000
C -1.3743 -1.6061 -0.2945
Br -0.8040 -3.4872 -0.2465
C -0.2631 -0.7316 0.2042
C -0.4541 0.0468 1.3411
C 0.5425 0.9072 1.7901
C 1.7397 0.9876 1.0943
C 2.8422 1.8756 1.5872
F 3.7307 1.1960 2.3267
F 3.5246 2.4274 0.5770
F 2.3827 2.8721 2.3501
C 1.9481 0.2068 -0.0410
C 0.9503 -0.6461 -0.4819
H -2.7814 0.3569 -2.7722
H -1.6528 0.8865 -1.5261
H -3.2416 0.2709 -1.0743
H -2.6051 -1.9955 -1.9921
H -1.0140 -1.3803 -2.3945
H -2.2088 -1.5699 0.4019
H -1.3900 -0.0152 1.8800
H 0.3845 1.5133 2.6696
H 2.8853 0.2712 -0.5744
H 1.1184 -1.2627 -1.3542

Rotational constants (GHz): 1.059, 0.216, 0.199

**CSCC(F)(F)F, C3H5F3S**

12
CSCC(F)(F)F C3H5F3S
C 1.4630 -1.1942 0.4120
S -0.2510 -1.5008 -0.0528
C -0.6803 0.0807 -0.7869
C -1.0482 1.1588 0.2025
F -2.1091 0.8307 0.9381
F -0.0456 1.4388 1.0443
F -1.3465 2.2955 -0.4441
H 1.5355 -0.4722 1.2187
H 1.8604 -2.1493 0.7460
H 2.0348 -0.8571 -0.4500
H -1.5485 -0.0822 -1.4224
H 0.1356 0.4514 -1.4055

Rotational constants (GHz): 3.926, 1.390, 1.285

**C=CCCC(=O)NCc1ccc(N)cc1, C12H16N2O**

31
C=CCCC(=O)NCc1ccc(N)cc1 C12H16N2O
C -0.0383 1.2099 -1.8085
C 0.7715 2.1924 -1.4124
C 0.7427 2.8341 -0.0589
C 1.9738 2.4903 0.8034
C 1.8145 1.1327 1.4524
O 1.4426 1.0130 2.6089
N 2.0860 0.0658 0.6491
C 1.6413 -1.2700 1.0285
C 0.2275 -1.5373 0.5855
C -0.0397 -2.2757 -0.5631
C -1.3396 -2.4500 -1.0233
C -2.4118 -1.8820 -0.3358
N -3.7261 -2.1042 -0.7533
C -2.1504 -1.1454 0.8234
C -0.8505 -0.9786 1.2764
H -0.7928 0.7988 -1.1486
H 0.0388 0.7868 -2.8003
H 1.5263 2.5642 -2.0994
H -0.1629 2.5414 0.4754
H 0.7080 3.9177 -0.1826
H 2.8783 2.5266 0.1934
H 2.0724 3.2089 1.6126
H 2.1188 0.2595 -0.3386
H 1.7298 -1.3311 2.1102
H 2.3201 -1.9964 0.5838
H 0.7791 -2.7227 -1.1136
H -1.5257 -3.0359 -1.9144
H -3.8208 -2.3059 -1.7345
H -4.3779 -1.3953 -0.4615
H -2.9748 -0.7133 1.3763
H -0.6600 -0.3982 2.1697

Rotational constants (GHz): 0.958, 0.397, 0.349